Electron affinities of radicals (calculated, gas phase, 298.15 K, from a machine-learned potential, ±0.5 kcal/mol)

radical	anion	electron affinity (kcal/mol)
O=C(NC1(C#Cc2nnn[nH]2)CC[N]CC1)c1cccc(O)c1	O=C(NC1(C#Cc2nnn[nH]2)CC[N-]CC1)c1cccc(O)c1	37.1
[O]N=Cn1ncnc1Cl	[O-]N=Cn1ncnc1Cl	56.6
[CH2]S(=O)(=O)c1ncccc1Cl	[CH2-]S(=O)(=O)c1ncccc1Cl	57.2
[CH2]C(=O)NC(=O)NC(N)=O	[CH2-]C(=O)NC(=O)NC(N)=O	63.4
CS(=O)(=O)C(=N[O])c1cn[nH]c1	CS(=O)(=O)C(=N[O-])c1cn[nH]c1	64.3
[CH2]S(=O)(=O)C(=NO)c1cn[nH]c1	[CH2-]S(=O)(=O)C(=NO)c1cn[nH]c1	68.4
[O]c1cccc(C(=O)NC2(C#Cc3nnn[nH]3)CCNCC2)c1	O=C(NC1(C#Cc2nnn[nH]2)CCNCC1)c1cccc([O-])c1	70.2
CS(=O)(=O)C(=NO)C1=C[N]N=C1	CS(=O)(=O)C(=NO)c1cn[n-]c1	85.2
CC(=O)NC(=O)NC([NH])=O	CC(=O)NC(=O)NC([NH-])=O	89.1
O=C(NC1(C#CC2=NN=N[N]2)CCNCC1)c1cccc(O)c1	O=C(NC1(C#Cc2nnn[n-]2)CCNCC1)c1cccc(O)c1	92.6
CC(=O)NC(=O)[N]C(N)=O	CC(=O)NC(=O)[N-]C(N)=O	92.8
O=C([N]C1(C#Cc2nnn[nH]2)CCNCC1)c1cccc(O)c1	O=C([N-]C1(C#Cc2nnn[nH]2)CCNCC1)c1cccc(O)c1	93.8
CC(=O)[N]C(=O)NC(N)=O	CC(=O)[N-]C(=O)NC(N)=O	94.7